Relaxed molecules: calculated positions (Å); atoms in the order of the SMILES, hydrogens last

atom,x (Å),y (Å),z (Å)
O1,2.523,2.330,-0.401
C2,2.595,1.144,-0.044
C3,1.465,0.277,0.081
C4,0.210,0.754,-0.193
O5,0.017,2.001,-0.587
C6,-1.021,-0.049,-0.094
C7,-2.196,0.427,-0.680
C8,-3.364,-0.319,-0.607
C9,-3.374,-1.539,0.059
C10,-2.208,-2.013,0.653
C11,-1.037,-1.274,0.578
C12,3.979,0.624,0.270
F13,3.969,-0.704,0.643
H14,1.617,-0.745,0.375
H15,0.916,2.426,-0.620
H16,-2.181,1.377,-1.193
H17,-4.267,0.054,-1.069
H18,-4.286,-2.117,0.118
H19,-2.213,-2.956,1.180
H20,-0.143,-1.644,1.058
H21,4.397,1.214,1.085
H22,4.605,0.736,-0.614

Bonds of each atom but hydrogen, with their lengths:
O1: C2 1.241
C2: O1 1.241, C3 1.430, C12 1.511
C3: C2 1.430, C4 1.370, H14 1.074
C4: C3 1.370, O5 1.322, C6 1.473
O5: C4 1.322, H15 0.995
C6: C4 1.473, C7 1.397, C11 1.397
C7: C6 1.397, C8 1.388, H16 1.080
C8: C7 1.388, C9 1.390, H17 1.081
C9: C8 1.390, C10 1.392, H18 1.081
C10: C9 1.392, C11 1.387, H19 1.080
C11: C6 1.397, C10 1.387, H20 1.080
C12: C2 1.511, F13 1.379, H21 1.090, H22 1.089
F13: C12 1.379

Double bonds: O1=C2, C3=C4
Aromatic bonds: C6:C7, C6:C11, C7:C8, C8:C9, C9:C10, C10:C11

SMILES: O=C(/C=C(\O)c1ccccc1)CF

atom,x (Å),y (Å),z (Å)
C1,-0.704,-2.286,-1.535
C2,-0.097,-1.415,-0.471
O3,1.077,-1.545,-0.128
N4,-0.905,-0.489,0.084
C5,-0.447,0.430,1.104
C6,0.513,1.508,0.600
O7,0.632,2.508,1.572
O8,-0.074,2.053,-0.536
O9,1.794,1.032,0.363
H10,-0.508,-3.325,-1.283
H11,-1.774,-2.135,-1.648
H12,-0.208,-2.072,-2.479
H13,-1.790,-0.310,-0.353
H14,0.053,-0.125,1.895
H15,-1.314,0.936,1.519
H16,1.505,2.398,1.954
H17,0.508,2.759,-0.833
H18,1.738,0.077,0.172

Bonds of each atom but hydrogen, with their lengths:
C1: C2 1.503, H10 1.087, H11 1.086, H12 1.088
C2: C1 1.503, O3 1.230, N4 1.348
O3: C2 1.230
N4: C2 1.348, C5 1.447, H13 1.003
C5: N4 1.447, C6 1.529, H14 1.088, H15 1.086
C6: C5 1.529, O7 1.400, O8 1.390, O9 1.387
O7: C6 1.400, H16 0.959
O8: C6 1.390, H17 0.962
O9: C6 1.387, H18 0.976

Double bond: C2=O3

SMILES: CC(=O)NCC(O)(O)O